Reaction enthalpies from bond strengths, computed (isolated molecules, 298.15 K, bond dissociation enthalpies in kJ/mol, machine-learned potential, ±2 kJ/mol)

CC(C)CC(=O)Nc1cccc(N(C)C)c1 + Cl → CC(Cl)CC(=O)Nc1cccc(N(C)C)c1 + C: ΔH 8.9 kJ/mol
  broken: C-C in CC(C)CC(=O)Nc1cccc(N(C)C)c1 368.7, Cl-H in Cl 431.1
  formed: C-Cl in CC(Cl)CC(=O)Nc1cccc(N(C)C)c1 352.9, C-H in C 438.0

OCc1nnn[nH]1 + OO → O + OC(O)c1nnn[nH]1: ΔH -294.5 kJ/mol
  broken: H-C in OCc1nnn[nH]1 361.4, O-O in OO 209.5
  formed: H-O in O 496.4, C-O in OC(O)c1nnn[nH]1 369.0

N#CCC1CN1 + C → CN1CC1CC#N + [H][H]: ΔH 69.1 kJ/mol
  broken: N-H in N#CCC1CN1 401.0, C-H in C 438.0
  formed: N-C in CN1CC1CC#N 334.5, H-H in [H][H] 435.4